## Computed enthalpies of isomers (gas phase, 298.15 K)

### C13H18N4O4S (±4 kJ/mol)

isomer: enthalpy above the lowest of these (kJ/mol)
- O=[N+]([O-])CN1S[C@@H]2NC[C@@H](NO)[C@@H]2[C@@H]1OCc1ccccc1: 438.8
- C=C[C@@H]1[C@@H](/C=N\O)[C@H]1S(=O)(=O)N(C=C)c1cc(CCO)[nH]n1: 366.4
- CC(=O)[C@@]12SC[C@@H](C)[C@H](C)[C@]1(O)[C@]2(C)OC(=O)n1cnnn1: 98.8
- C[C@@H]1C[C@@](C=O)(CN)C[C@@H]2OC[C@@H](OC(=O)c3nnns3)[C@@H]12: 90.9
- NS(=O)(=O)[C@@H]1CCNC[C@@H]1C(=O)Nc1ccccc1/C=N/O: 0.0

### C10H12ClF3S (±1 kJ/mol)

- C#C[C@@]1(SC)C[C@@H](F)CC[C@@]1(Cl)C(F)F: 7.2
- C#C[C@@]1(SC)C[C@H](F)CC[C@]1(Cl)C(F)F: 2.5
- C#C[C@@]1(SC)C[C@@H](F)CC[C@]1(Cl)C(F)F: 2.3
- C#C[C@@]1(SC)C[C@H](F)CC[C@@]1(Cl)C(F)F: 0.0

### C15H23N3O3 (±1.3 kJ/mol)

- O=C(Nc1ccccc1CO)N[C@@H]1CCCC[C@H](CO)N1: 12.3
- O=C(Nc1ccccc1CO)N[C@@H]1CCCC[C@@H](CO)N1: 0.0

### C18H21NO3 (±1.3 kJ/mol)

- CCO[C@@]12CCC[C@H]1OC[C@H]2Oc1nccc2ccccc12: 60.0
- CCO[C@@]12CCC[C@H]1OC[C@@H]2Oc1nccc2ccccc12: 52.4
- CCO[C@@]12CCC[C@@H]1OC[C@H]2Oc1nccc2ccccc12: 8.5
- CCO[C@@]12CCC[C@@H]1OC[C@@H]2Oc1nccc2ccccc12: 0.0